**Bracelet cut from zinc oxide, Zn21O21, computed**

Root-mean-square spreads of the atoms along three axes (Å): as cut 4.8 × 4.4 × 1.1, relaxed 4.4 × 3.2 × 0.9

Energy released: 35.4 eV, ±2%

As cut (Å):
Zn -6.80 -2.24 0.01
Zn -6.79 2.27 -0.04
O -5.65 -3.40 -1.13
O -5.65 -1.13 1.10
O -5.67 1.15 -1.08
O -5.66 3.40 1.14
Zn -4.54 -4.54 0.00
Zn -4.56 0.00 0.00
Zn -4.56 4.57 0.01
O -3.40 -5.70 -1.15
O -3.39 -3.42 1.12
O -3.45 5.69 1.14
Zn -2.28 -6.84 0.02
Zn -2.28 -4.57 2.30
Zn -2.25 6.85 0.01
O -1.13 -5.66 1.14
O -1.13 7.93 1.14
Zn -0.01 -4.53 0.00
Zn -0.03 6.83 2.27
Zn -0.03 9.09 0.02
O 1.14 -5.69 -1.15
O 1.18 -3.39 1.13
O 1.16 5.68 1.17
O 1.14 7.97 -1.13
Zn 2.25 -6.83 -0.02
Zn 2.28 -4.57 2.29
Zn 2.25 6.82 -0.02
O 3.38 -5.71 1.17
O 3.46 5.66 -1.13
Zn 4.58 -4.53 -0.00
Zn 4.52 -0.02 0.00
Zn 4.57 4.52 -0.02
O 5.68 -3.44 1.13
O 5.67 -1.14 -1.11
O 5.67 1.14 1.14
O 5.70 3.43 -1.12
O 5.70 5.71 1.11
Zn 6.82 -2.27 -0.03
Zn 6.83 -0.00 -2.26
Zn 6.85 0.00 2.27
Zn 6.80 2.30 0.03
O 7.97 1.15 -1.15

Relaxed (Å):
Zn (-3.49, -1.05, -0.00); Zn (-6.91, 3.09, -0.35); O (-5.39, -1.52, -0.29); O (-4.01, 0.71, 0.30); O (-7.33, 1.39, -0.34); O (-6.26, 4.74, -0.30); Zn (-5.27, -3.18, -0.91); Zn (-5.92, 0.28, -0.14); Zn (-4.57, 4.54, 0.13); O (-4.50, -4.68, -1.38); O (-2.34, -2.42, -0.35); O (-2.98, 3.94, 0.60); Zn (-2.75, -4.31, -1.10); Zn (-0.54, -2.75, -0.44); Zn (-2.84, 1.95, 0.93); O (-0.91, -4.59, -1.10); O (-1.25, 2.20, 1.81); Zn (0.71, -5.21, -1.46); Zn (0.50, 2.46, 2.22); Zn (-1.29, 4.21, 1.29); O (2.46, -5.18, -1.56); O (1.28, -2.40, -0.37); O (2.30, 2.51, 2.32); O (0.39, 4.58, 1.84); Zn (2.90, -3.55, -0.91); Zn (2.16, -0.89, -0.07); Zn (2.21, 4.39, 1.54); O (4.26, -2.37, -0.34); O (3.40, 3.79, -0.07); Zn (5.39, -3.01, 0.92); Zn (3.62, 2.03, 1.06); Zn (5.55, 4.04, 0.30); O (6.46, -3.19, 2.29); O (3.32, 0.44, -0.09); O (5.52, 2.22, 1.29); O (6.89, 3.66, -0.90); O (3.96, 4.89, 0.93); Zn (6.83, -1.43, 2.66); Zn (4.92, -0.47, -0.50); Zn (6.40, 0.69, 1.81); Zn (6.78, 1.90, -0.66); O (6.64, 0.10, -0.29)